**Geometry, calculated (gas phase, Å, at the energy minimum)**

N#C[C@H](O)CC(=O)CBr, C5H6BrNO2:

Rotational constants (GHz): 2.517, 0.481, 0.469

15
C5H6BrNO2
O 1.5332 0.0476 0.7376
O 0.8343 2.0071 -1.0994
H -0.9059 1.4446 -1.9160
C 0.4636 -0.1023 -2.1649
H 0.7564 -1.6405 2.3866
C -0.1011 0.9925 -1.3387
H -1.4889 -0.3019 -0.2836
H -0.3976 -2.2344 1.1548
H -1.1332 1.2155 0.5250
C -0.6898 0.4044 -0.0551
C 0.3630 -0.2646 0.8005
H 1.5110 1.6238 -0.5267
N 0.8795 -0.9904 -2.7772
Br -1.5628 -0.8275 2.8279
C -0.0619 -1.3741 1.7292

C#CNC(=O)c1ccoc1, C7H5NO2:

Rotational constants (GHz): 2.197, 1.140, 0.754

15
C7H5NO2
H 0.9693 -3.3742 1.9394
N -1.2939 -1.5822 -0.2280
C 0.8206 0.4814 0.6807
H -0.4670 2.2932 -1.7231
C 1.1386 2.4294 -0.2521
O 1.5879 1.5892 0.7266
C 0.0999 1.8765 -0.9111
C -0.1152 0.5912 -0.3060
H -2.0802 -2.0976 -0.5916
H 1.0465 -0.2795 1.4011
O -2.0360 0.0695 -1.5455
C -1.2022 -0.2956 -0.7424
C -0.4336 -2.2234 0.5835
H 1.6612 3.3628 -0.3400
C 0.3040 -2.8406 1.3086

N/C=C/C=N/C=O, C4H6N2O:

Rotational constants (GHz): 13.345, 0.998, 0.937

13
C4H6N2O
C -0.0213 -0.6299 -0.4987
O -0.7591 -3.1700 -1.1847
H 1.5319 0.7692 0.0635
N 0.7139 -1.3741 -1.2514
C 0.0824 -2.5167 -1.7584
N -0.0127 2.4133 1.5963
C 0.4836 0.5253 0.1735
C -0.3470 1.2745 0.9315
H -1.3899 0.9937 1.0121
H -0.6252 2.7513 2.3125
H -1.0794 -0.8699 -0.3581
H 0.9583 2.6412 1.7061
H 0.4645 -2.8078 -2.7443

OC[C@H](C[C@H](B(O)O)c1nn[nH]n1)C1CC1, C8H15BN4O3:

Rotational constants (GHz): 0.656, 0.415, 0.285

31
C8H15BN4O3
C 0.0702 0.6384 0.9597
H 1.2691 4.8775 0.3746
H -1.4444 -1.5255 -1.3360
H -1.8604 0.4709 0.0010
B -0.0415 0.6003 2.5546
C -0.5788 -0.9348 -1.0178
N -0.5462 2.6000 -0.5224
O -0.7028 -0.4418 3.1236
O -1.2880 0.7625 -2.6394
H 0.6572 0.5790 -1.9432
C -0.2142 -0.0389 -2.1960
N 0.7900 4.0016 0.2512
H 1.0420 0.1592 0.7807
H -0.2285 -3.4359 -2.1306
H 0.0767 -0.6703 -3.0358
H -0.7419 -3.3407 0.3206
H 1.5453 -3.6130 -1.7586
H -1.3920 -0.9201 0.9483
H 0.9894 2.2177 2.8720
H 1.0272 -3.5218 0.7054
H 1.5226 -1.4445 -0.5707
N 1.0590 2.9224 0.9696
H -0.6576 -0.4013 4.0817
H -1.3435 1.5127 -2.0355
C 0.5875 -3.2177 -1.4569
C 0.5523 -1.8962 -0.7427
O 0.5448 1.5197 3.3655
C -1.0191 -0.1801 0.2430
C 0.2792 -3.1623 0.0155
C 0.1997 2.0390 0.4617
N -0.1533 3.8442 -0.6432